**Calculated bond lengths and angles (isolated molecules, atoms numbered as in the SMILES, hydrogens last)**

CC(C)[C@H]1CC[C@@H](N(C)C)C1

bond: length (Å)
- C1-C2: 1.525
- C2-C3: 1.524
- C2-C4: 1.526
- C4-C5: 1.545
- C5-C6: 1.541
- C6-C7: 1.532
- C7-N8: 1.456
- N8-C9: 1.453
- N8-C10: 1.453
- C7-C11: 1.525
- C11-C4: 1.529
- C1-H12: 1.092
- C1-H13: 1.090
- C1-H14: 1.089
- C2-H15: 1.097
- C3-H16: 1.090
- C3-H17: 1.092
- C3-H18: 1.089
- C4-H19: 1.097
- C5-H20: 1.089
- C5-H21: 1.091
- C6-H22: 1.088
- C6-H23: 1.091
- C7-H24: 1.108
- C9-H25: 1.087
- C9-H26: 1.102
- C9-H27: 1.089
- C10-H28: 1.087
- C10-H29: 1.089
- C10-H30: 1.102
- C11-H31: 1.095
- C11-H32: 1.088

angle: value (degrees)
- C1-C2-C3: 110.1
- C1-C2-C4: 110.8
- C3-C2-C4: 111.6
- C2-C4-C5: 113.8
- C2-C4-C11: 114.9
- C5-C4-C11: 103.9
- C4-C5-C6: 106.4
- C5-C6-C7: 105.6
- C6-C7-N8: 112.9
- C6-C7-C11: 102.7
- N8-C7-C11: 114.1
- C7-N8-C9: 110.7
- C7-N8-C10: 111.1
- C9-N8-C10: 109.2

CC(C)(C)[C@H]1CC[C@@H]1CF

bond: length (Å)
- C1-C2: 1.527
- C2-C3: 1.528
- C2-C4: 1.528
- C2-C5: 1.529
- C5-C6: 1.547
- C6-C7: 1.543
- C7-C8: 1.544
- C8-C9: 1.504
- C9-F10: 1.392
- C8-C5: 1.551
- C1-H11: 1.090
- C1-H12: 1.091
- C1-H13: 1.090
- C3-H14: 1.091
- C3-H15: 1.091
- C3-H16: 1.091
- C4-H17: 1.091
- C4-H18: 1.091
- C4-H19: 1.091
- C5-H20: 1.094
- C6-H21: 1.090
- C6-H22: 1.088
- C7-H23: 1.088
- C7-H24: 1.089
- C8-H25: 1.093
- C9-H26: 1.091
- C9-H27: 1.090

angle: value (degrees)
- C1-C2-C3: 108.9
- C1-C2-C4: 108.8
- C1-C2-C5: 112.6
- C3-C2-C4: 109.3
- C3-C2-C5: 108.0
- C4-C2-C5: 109.1
- C2-C5-C6: 120.7
- C2-C5-C8: 121.8
- C6-C5-C8: 88.1
- C5-C6-C7: 88.5
- C6-C7-C8: 88.5
- C7-C8-C9: 118.1
- C7-C8-C5: 88.3
- C9-C8-C5: 119.5

CC(=O)CC(=O)C(=O)Cc1ccccc1

bond: length (Å)
- C1-C2: 1.500
- C2=O3: 1.210
- C2-C4: 1.521
- C4-C5: 1.506
- C5=O6: 1.207
- C5-C7: 1.537
- C7=O8: 1.210
- C7-C9: 1.506
- C9-C10: 1.513
- C10:C11: 1.395
- C11:C12: 1.390
- C12:C13: 1.391
- C13:C14: 1.390
- C14:C15: 1.391
- C15:C10: 1.393
- C1-H16: 1.090
- C1-H17: 1.085
- C1-H18: 1.091
- C4-H19: 1.090
- C4-H20: 1.090
- C9-H21: 1.087
- C9-H22: 1.088
- C11-H23: 1.082
- C12-H24: 1.081
- C13-H25: 1.081
- C14-H26: 1.081
- C15-H27: 1.081

angle: value (degrees)
- C1-C2-O3: 123.1
- C1-C2-C4: 116.8
- O3-C2-C4: 120.1
- C2-C4-C5: 109.7
- C4-C5-O6: 124.5
- C4-C5-C7: 114.9
- O6-C5-C7: 120.6
- C5-C7-O8: 118.7
- C5-C7-C9: 117.1
- O8-C7-C9: 124.1
- C7-C9-C10: 109.0
- C9-C10-C11: 119.8
- C9-C10-C15: 120.9
- C11-C10-C15: 119.3

CC(=O)[C@H](O)C[C@](C)(CC#N)c1ccccc1

bond: length (Å)
- C1-C2: 1.502
- C2=O3: 1.213
- C2-C4: 1.521
- C4-O5: 1.404
- C4-C6: 1.529
- C6-C7: 1.539
- C7-C8: 1.529
- C7-C9: 1.551
- C9-C10: 1.462
- C10#N11: 1.156
- C7-C12: 1.528
- C12:C13: 1.396
- C13:C14: 1.392
- C14:C15: 1.388
- C15:C16: 1.390
- C16:C17: 1.389
- C17:C12: 1.401
- C1-H18: 1.091
- C1-H19: 1.089
- C1-H20: 1.086
- C4-H21: 1.098
- O5-H22: 0.969
- C6-H23: 1.093
- C6-H24: 1.090
- C8-H25: 1.089
- C8-H26: 1.090
- C8-H27: 1.086
- C9-H28: 1.090
- C9-H29: 1.091
- C13-H30: 1.079
- C14-H31: 1.081
- C15-H32: 1.081
- C16-H33: 1.081
- C17-H34: 1.080

angle: value (degrees)
- C1-C2-O3: 122.4
- C1-C2-C4: 118.5
- O3-C2-C4: 119.1
- C2-C4-O5: 109.5
- C2-C4-C6: 111.0
- O5-C4-C6: 111.5
- C4-C6-C7: 114.3
- C6-C7-C8: 110.2
- C6-C7-C9: 108.6
- C6-C7-C12: 110.4
- C8-C7-C9: 105.4
- C8-C7-C12: 112.3
- C9-C7-C12: 109.8
- C7-C9-C10: 114.9

CC(=O)[C@H](O)C[C@@](C)(CC#N)c1ccccc1

bond: length (Å)
- C1-C2: 1.502
- C2=O3: 1.213
- C2-C4: 1.520
- C4-O5: 1.405
- C4-C6: 1.527
- C6-C7: 1.544
- C7-C8: 1.533
- C7-C9: 1.541
- C9-C10: 1.464
- C10#N11: 1.156
- C7-C12: 1.525
- C12:C13: 1.394
- C13:C14: 1.393
- C14:C15: 1.387
- C15:C16: 1.391
- C16:C17: 1.388
- C17:C12: 1.400
- C1-H18: 1.086
- C1-H19: 1.091
- C1-H20: 1.089
- C4-H21: 1.098
- O5-H22: 0.969
- C6-H23: 1.093
- C6-H24: 1.091
- C8-H25: 1.091
- C8-H26: 1.089
- C8-H27: 1.088
- C9-H28: 1.090
- C9-H29: 1.087
- C13-H30: 1.080
- C14-H31: 1.081
- C15-H32: 1.081
- C16-H33: 1.081
- C17-H34: 1.082

angle: value (degrees)
- C1-C2-O3: 122.4
- C1-C2-C4: 118.5
- O3-C2-C4: 119.1
- C2-C4-O5: 109.4
- C2-C4-C6: 111.1
- O5-C4-C6: 111.3
- C4-C6-C7: 115.5
- C6-C7-C8: 107.7
- C6-C7-C9: 108.8
- C6-C7-C12: 109.0
- C8-C7-C9: 108.1
- C8-C7-C12: 110.4
- C9-C7-C12: 112.7
- C7-C9-C10: 113.0

C=C/C(CCl)=N/C

bond: length (Å)
- C1=C2: 1.336
- C2-C3: 1.467
- C3-C4: 1.507
- C4-Cl5: 1.790
- C3=N6: 1.279
- N6-C7: 1.455
- C1-H8: 1.081
- C1-H9: 1.080
- C2-H10: 1.082
- C4-H11: 1.084
- C4-H12: 1.084
- C7-H13: 1.086
- C7-H14: 1.092
- C7-H15: 1.092

angle: value (degrees)
- C1-C2-C3: 125.2
- C2-C3-C4: 118.7
- C2-C3-N6: 117.1
- C4-C3-N6: 124.2
- C3-C4-Cl5: 110.5
- C3-N6-C7: 119.1